## Heart of single atoms of H, H20, computed

Start (Å):
H 0.04 1.03 0.04
H 0.46 1.91 0.02
H 1.19 2.36 0.07
H 2.33 2.31 0.02
H 3.10 1.72 -0.02
H 3.31 0.78 -0.03
H 3.04 -0.19 0.15
H 2.31 -0.87 -0.08
H 1.63 -1.63 0.05
H 0.91 -2.21 -0.04
H 0.23 -3.04 0.08
H -0.77 -2.27 0.02
H -1.59 -1.66 -0.07
H -2.41 -1.04 0.07
H -2.96 -0.15 0.02
H -3.24 0.83 -0.03
H -2.96 1.76 0.05
H -2.37 2.28 -0.12
H -1.22 2.37 0.02
H -0.50 2.00 0.09

Relaxed: 10 H2
Energy released: 342 kcal/mol, ±2%

---

## Spider of single atoms of C and N, C23N16

Start (Å):
C 1.63 -0.09 -0.00
C 0.89 1.09 0.10
C -0.29 1.38 0.01
C -1.23 0.64 -0.00
C -1.26 -0.60 -0.04
C -0.36 -1.46 -0.02
C 0.99 -1.21 0.00
N 2.72 1.09 0.76
N 3.63 1.57 1.18
N 4.57 1.82 0.13
N 5.38 2.23 -0.98
C 1.02 2.61 0.47
C 1.56 3.77 1.24
C 1.96 4.54 0.18
C 2.24 5.42 -0.98
N -1.13 2.61 0.63
N -1.58 3.65 1.20
N -1.98 4.67 0.03
N -2.26 5.44 -1.08
C -2.56 1.03 0.67
C -3.68 1.60 1.06
C -4.57 1.88 0.05
C -5.41 2.21 -0.96
N -2.62 -1.16 0.68
N -3.68 -1.55 1.13
N -4.60 -1.99 -0.00
N -5.41 -2.32 -0.94
C -1.02 -2.62 0.72
C -1.50 -3.82 1.07
C -1.91 -4.64 0.12
C -2.25 -5.52 -0.83
N 1.11 -2.61 0.75
N 1.55 -3.64 1.22
N 1.96 -4.56 0.05
N 2.21 -5.42 -0.94
C 2.60 -1.09 0.68
C 3.74 -1.52 1.25
C 4.64 -1.96 -0.13
C 5.53 -2.23 -0.94

Relaxed: C23N4 and 6 N2 (nitrogen)
Energy released: 57.4 eV, ±2%

Heated to 2200 K, 1.5 ps at each temperature: C23N2 and 7 N2 (nitrogen)